# Calculated bond strengths (gas phase, 298.15 K, ±0.6 kcal/mol)

## N#CCC(=O)Nc1ccccc1

| bond | radicals formed | bond dissociation enthalpy (kcal/mol) |
| --- | --- | --- |
| C-C | [C]#N + [CH2]C(=O)Nc1ccccc1 | 115.8 |
| C-C | [CH2]C#N + O=[C]Nc1ccccc1 | 79.7 |
| C-N | N#CC[C]=O + [NH]c1ccccc1 | 87.3 |
| C-N | N#CCC([NH])=O + phenyl radical ([c]1ccccc1) | 113.2 |
| C-H | N#C[CH]C(=O)Nc1ccccc1 + hydrogen atom ([H]) | 91.1 |
| N-H | N#CCC(=O)[N]c1ccccc1 + hydrogen atom ([H]) | 97.9 |
| C-H | N#CCC(=O)Nc1[c]cccc1 + hydrogen atom ([H]) | 113.5 |
| C-H | N#CCC(=O)Nc1c[c]ccc1 + hydrogen atom ([H]) | 112.8 |
| C-H | N#CCC(=O)Nc1cc[c]cc1 + hydrogen atom ([H]) | 113.5 |

## N#Cc1cccc(NC(=O)CBr)c1

| bond | radicals formed | bond dissociation enthalpy (kcal/mol) |
| --- | --- | --- |
| C-C | [C]#N + O=C(CBr)Nc1c[c]ccc1 | 133.0 |
| C-N | N#Cc1c[c]ccc1 + [NH]C(=O)CBr | 112.4 |
| C-N | N#Cc1cccc([NH])c1 + O=[C]CBr | 85.2 |
| C-C | N#Cc1cccc(N[C]=O)c1 + [CH2]Br | 86.5 |
| C-Br | [CH2]C(=O)Nc1cccc(C#N)c1 + bromine atom ([Br]) | 65.4 |
| C-H | N#Cc1[c]ccc(NC(=O)CBr)c1 + hydrogen atom ([H]) | 115.2 |
| C-H | N#Cc1c[c]cc(NC(=O)CBr)c1 + hydrogen atom ([H]) | 113.3 |
| C-H | N#Cc1cc[c]c(NC(=O)CBr)c1 + hydrogen atom ([H]) | 113.7 |
| N-H | N#Cc1cccc([N]C(=O)CBr)c1 + hydrogen atom ([H]) | 101.5 |
| C-H | N#Cc1cccc(NC(=O)[CH]Br)c1 + hydrogen atom ([H]) | 93.7 |
| C-H | N#Cc1[c]c(NC(=O)CBr)ccc1 + hydrogen atom ([H]) | 115.1 |

## N#Cc1cccc(NC(=O)CC(N)=O)c1

| bond | radicals formed | bond dissociation enthalpy (kcal/mol) |
| --- | --- | --- |
| C-C | [C]#N + NC(=O)CC(=O)Nc1c[c]ccc1 | 133.7 |
| C-N | N#Cc1c[c]ccc1 + [NH]C(=O)CC(N)=O | 113.7 |
| C-N | N#Cc1cccc([NH])c1 + NC(=O)C[C]=O | 88.4 |
| C-C | N#Cc1cccc(N[C]=O)c1 + [CH2]C(N)=O | 87.9 |
| C-C | [CH2]C(=O)Nc1cccc(C#N)c1 + N[C]=O | 86.4 |
| C-N | N#Cc1cccc(NC(=O)C[C]=O)c1 + amino radical ([NH2]) | 102.7 |
| C-H | N#Cc1[c]ccc(NC(=O)CC(N)=O)c1 + hydrogen atom ([H]) | 115.2 |
| C-H | N#Cc1c[c]cc(NC(=O)CC(N)=O)c1 + hydrogen atom ([H]) | 113.2 |
| C-H | N#Cc1cc[c]c(NC(=O)CC(N)=O)c1 + hydrogen atom ([H]) | 113.5 |
| N-H | N#Cc1cccc([N]C(=O)CC(N)=O)c1 + hydrogen atom ([H]) | 100.9 |
| C-H | N#Cc1cccc(NC(=O)[CH]C(N)=O)c1 + hydrogen atom ([H]) | 92.6 |
| N-H | N#Cc1cccc(NC(=O)CC([NH])=O)c1 + hydrogen atom ([H]) | 114.9 |
| C-H | N#Cc1[c]c(NC(=O)CC(N)=O)ccc1 + hydrogen atom ([H]) | 114.9 |

## N#Cc1cccc(NC(=O)CC2CC2)c1

| bond | radicals formed | bond dissociation enthalpy (kcal/mol) |
| --- | --- | --- |
| C-C | [C]#N + O=C(CC1CC1)Nc1c[c]ccc1 | 133.7 |
| C-N | N#Cc1c[c]ccc1 + [NH]C(=O)CC1CC1 | 111.9 |
| C-N | N#Cc1cccc([NH])c1 + O=[C]CC1CC1 | 85.9 |
| C-C | N#Cc1cccc(N[C]=O)c1 + [CH2]C1CC1 | 86.5 |
| C-C | [CH2]C(=O)Nc1cccc(C#N)c1 + [CH]1CC1 | 95.8 |
| C-H | N#Cc1[c]ccc(NC(=O)CC2CC2)c1 + hydrogen atom ([H]) | 115.2 |
| C-H | N#Cc1c[c]cc(NC(=O)CC2CC2)c1 + hydrogen atom ([H]) | 113.2 |
| C-H | N#Cc1cc[c]c(NC(=O)CC2CC2)c1 + hydrogen atom ([H]) | 113.5 |
| N-H | N#Cc1cccc([N]C(=O)CC2CC2)c1 + hydrogen atom ([H]) | 99.3 |
| C-H | N#Cc1cccc(NC(=O)[CH]C2CC2)c1 + hydrogen atom ([H]) | 91.3 |
| C-H | N#Cc1cccc(NC(=O)C[C]2CC2)c1 + hydrogen atom ([H]) | 106.3 |
| C-H | N#Cc1cccc(NC(=O)CC2[CH]C2)c1 + hydrogen atom ([H]) | 109.1 |
| C-H | N#Cc1[c]c(NC(=O)CC2CC2)ccc1 + hydrogen atom ([H]) | 114.9 |

## N#Cc1cccc(NC(=O)CCO)c1

| bond | radicals formed | bond dissociation enthalpy (kcal/mol) |
| --- | --- | --- |
| C-C | [C]#N + O=C(CCO)Nc1c[c]ccc1 | 133.4 |
| C-N | N#Cc1c[c]ccc1 + [NH]C(=O)CCO | 111.3 |
| C-N | N#Cc1cccc([NH])c1 + O=[C]CCO | 85.9 |
| C-C | N#Cc1cccc(N[C]=O)c1 + [CH2]CO | 90.8 |
| C-C | [CH2]C(=O)Nc1cccc(C#N)c1 + [CH2]O | 85.2 |
| C-O | [CH2]CC(=O)Nc1cccc(C#N)c1 + hydroxyl radical ([OH]) | 96.2 |
| C-H | N#Cc1[c]ccc(NC(=O)CCO)c1 + hydrogen atom ([H]) | 115.2 |
| C-H | N#Cc1c[c]cc(NC(=O)CCO)c1 + hydrogen atom ([H]) | 113.2 |
| C-H | N#Cc1cc[c]c(NC(=O)CCO)c1 + hydrogen atom ([H]) | 113.4 |
| N-H | N#Cc1cccc([N]C(=O)CCO)c1 + hydrogen atom ([H]) | 98.7 |
| C-H | N#Cc1cccc(NC(=O)[CH]CO)c1 + hydrogen atom ([H]) | 95.9 |
| C-H | N#Cc1cccc(NC(=O)C[CH]O)c1 + hydrogen atom ([H]) | 94.5 |
| O-H | N#Cc1cccc(NC(=O)CC[O])c1 + hydrogen atom ([H]) | 106.4 |
| C-H | N#Cc1[c]c(NC(=O)CCO)ccc1 + hydrogen atom ([H]) | 115.0 |

## N#Cc1cccc(NC(=O)CCl)c1

| bond | radicals formed | bond dissociation enthalpy (kcal/mol) |
| --- | --- | --- |
| C-C | [C]#N + O=C(CCl)Nc1c[c]ccc1 | 133.1 |
| C-N | N#Cc1c[c]ccc1 + [NH]C(=O)CCl | 113.3 |
| C-N | N#Cc1cccc([NH])c1 + O=[C]CCl | 86.4 |
| C-C | N#Cc1cccc(N[C]=O)c1 + [CH2]Cl | 85.7 |
| C-Cl | [CH2]C(=O)Nc1cccc(C#N)c1 + chlorine atom ([Cl]) | 79.4 |
| C-H | N#Cc1[c]ccc(NC(=O)CCl)c1 + hydrogen atom ([H]) | 115.3 |
| C-H | N#Cc1c[c]cc(NC(=O)CCl)c1 + hydrogen atom ([H]) | 113.4 |
| C-H | N#Cc1cc[c]c(NC(=O)CCl)c1 + hydrogen atom ([H]) | 113.7 |
| N-H | N#Cc1cccc([N]C(=O)CCl)c1 + hydrogen atom ([H]) | 100.3 |
| C-H | N#Cc1cccc(NC(=O)[CH]Cl)c1 + hydrogen atom ([H]) | 92.8 |
| C-H | N#Cc1[c]c(NC(=O)CCl)ccc1 + hydrogen atom ([H]) | 115.2 |

## N#Cc1cccc(NC(=O)CO)c1

| bond | radicals formed | bond dissociation enthalpy (kcal/mol) |
| --- | --- | --- |
| C-C | [C]#N + O=C(CO)Nc1c[c]ccc1 | 133.6 |
| C-N | N#Cc1c[c]ccc1 + [NH]C(=O)CO | 111.5 |
| C-N | N#Cc1cccc([NH])c1 + O=[C]CO | 87.0 |
| C-C | N#Cc1cccc(N[C]=O)c1 + [CH2]O | 86.3 |
| C-O | [CH2]C(=O)Nc1cccc(C#N)c1 + hydroxyl radical ([OH]) | 91.5 |
| C-H | N#Cc1[c]ccc(NC(=O)CO)c1 + hydrogen atom ([H]) | 115.2 |
| C-H | N#Cc1c[c]cc(NC(=O)CO)c1 + hydrogen atom ([H]) | 113.3 |
| C-H | N#Cc1cc[c]c(NC(=O)CO)c1 + hydrogen atom ([H]) | 113.8 |
| N-H | N#Cc1cccc([N]C(=O)CO)c1 + hydrogen atom ([H]) | 98.6 |
| C-H | N#Cc1cccc(NC(=O)[CH]O)c1 + hydrogen atom ([H]) | 84.5 |
| O-H | N#Cc1cccc(NC(=O)C[O])c1 + hydrogen atom ([H]) | 105.5 |
| C-H | N#Cc1[c]c(NC(=O)CO)ccc1 + hydrogen atom ([H]) | 115.1 |

## N#Cc1cccc(NC(=O)CS)c1

| bond | radicals formed | bond dissociation enthalpy (kcal/mol) |
| --- | --- | --- |
| C-C | [C]#N + O=C(CS)Nc1c[c]ccc1 | 133.4 |
| C-N | N#Cc1c[c]ccc1 + [NH]C(=O)CS | 112.4 |
| C-N | N#Cc1cccc([NH])c1 + O=[C]CS | 86.3 |
| C-C | N#Cc1cccc(N[C]=O)c1 + [CH2]S | 82.5 |
| C-S | [CH2]C(=O)Nc1cccc(C#N)c1 + sulfanyl radical ([SH]) | 71.3 |
| C-H | N#Cc1[c]ccc(NC(=O)CS)c1 + hydrogen atom ([H]) | 115.3 |
| C-H | N#Cc1c[c]cc(NC(=O)CS)c1 + hydrogen atom ([H]) | 113.3 |
| C-H | N#Cc1cc[c]c(NC(=O)CS)c1 + hydrogen atom ([H]) | 113.8 |
| N-H | N#Cc1cccc([N]C(=O)CS)c1 + hydrogen atom ([H]) | 99.5 |
| C-H | N#Cc1cccc(NC(=O)[CH]S)c1 + hydrogen atom ([H]) | 90.6 |
| S-H | N#Cc1cccc(NC(=O)C[S])c1 + hydrogen atom ([H]) | 87.0 |
| C-H | N#Cc1[c]c(NC(=O)CS)ccc1 + hydrogen atom ([H]) | 115.1 |